# Conformers (calculated, isolated molecules, atoms numbered as in the SMILES, hydrogens last, from a machine-learned potential, ±0.1 kcal/mol)

## COc1cccc(/C=C/C2CC2)c1

conformer: shape | energy above the lowest (kcal/mol)
- 1: C1-O2-C3-C4 -179°; C6-C7-C8-C9 173°; C8-C9-C10-C11 -19° | 0.00
- 2: C1-O2-C3-C4 -1°; C6-C7-C8-C9 -12°; C8-C9-C10-C11 -19° | 0.11
- 3: C1-O2-C3-C4 -179°; C6-C7-C8-C9 -168°; C8-C9-C10-C11 -17° | 0.12
- 4: C1-O2-C3-C4 -180°; C6-C7-C8-C9 -19°; C8-C9-C10-C11 -91° | 0.23
- 5: C1-O2-C3-C4 0°; C6-C7-C8-C9 15°; C8-C9-C10-C11 -86° | 0.28

## COc1cccc(/C=C\C2CC2)c1

- 1: C1-O2-C3-C4 180°; C6-C7-C8-C9 -145°; C8-C9-C10-C11 162° | 0.00
- 2: C1-O2-C3-C4 -2°; C6-C7-C8-C9 -146°; C8-C9-C10-C11 161° | 0.13
- 3: C1-O2-C3-C4 179°; C6-C7-C8-C9 39°; C8-C9-C10-C11 159° | 0.14
- 4: C1-O2-C3-C4 0°; C6-C7-C8-C9 -37°; C8-C9-C10-C11 -160° | 0.24
- 5: C1-O2-C3-C4 0°; C6-C7-C8-C9 33°; C8-C9-C10-C11 47° | 1.80

## COc1cccc(/C=C/CCO)c1

- 1: C1-O2-C3-C4 180°; C6-C7-C8-C9 -171°; C8-C9-C10-C11 -107°; C9-C10-C11-O12 64°; C10-C11-O12-H26 -50° | 0.00
- 2: C1-O2-C3-C4 -1°; C6-C7-C8-C9 11°; C8-C9-C10-C11 -107°; C9-C10-C11-O12 64°; C10-C11-O12-H26 -51° | 0.09
- 3: C1-O2-C3-C4 -1°; C6-C7-C8-C9 -172°; C8-C9-C10-C11 106°; C9-C10-C11-O12 -64°; C10-C11-O12-H26 51° | 0.17
- 4: C1-O2-C3-C4 179°; C6-C7-C8-C9 17°; C8-C9-C10-C11 -106°; C9-C10-C11-O12 63°; C10-C11-O12-H26 -50° | 0.21
- 5: C1-O2-C3-C4 -180°; C6-C7-C8-C9 11°; C8-C9-C10-C11 104°; C9-C10-C11-O12 -64°; C10-C11-O12-H26 50° | 0.24

## COc1cccc(/C=C\CCO)c1

- 1: C1-O2-C3-C4 -179°; C6-C7-C8-C9 -142°; C8-C9-C10-C11 -110°; C9-C10-C11-O12 62°; C10-C11-O12-H26 -60° | 0.00
- 2: C1-O2-C3-C4 -1°; C6-C7-C8-C9 40°; C8-C9-C10-C11 -112°; C9-C10-C11-O12 62°; C10-C11-O12-H26 -57° | 1.01
- 3: C1-O2-C3-C4 179°; C6-C7-C8-C9 138°; C8-C9-C10-C11 117°; C9-C10-C11-O12 -69°; C10-C11-O12-H26 171° | 1.35
- 4: C1-O2-C3-C4 -1°; C6-C7-C8-C9 44°; C8-C9-C10-C11 -117°; C9-C10-C11-O12 68°; C10-C11-O12-H26 -175° | 2.45
- 5: C1-O2-C3-C4 178°; C6-C7-C8-C9 -77°; C8-C9-C10-C11 -99°; C9-C10-C11-O12 61°; C10-C11-O12-H26 43° | 2.92

## COc1cccc(/C=C/F)c1

- 1: C1-O2-C3-C4 -1°; C6-C7-C8-C9 19° | 0.00
- 2: C1-O2-C3-C4 -179°; C6-C7-C8-C9 -160° | 0.03
- 3: C1-O2-C3-C4 -1°; C6-C7-C8-C9 -154° | 0.06
- 4: C1-O2-C3-C4 179°; C6-C7-C8-C9 22° | 0.11

## COc1cccc(/C=C/OC(F)(F)F)c1

- 1: C1-O2-C3-C4 -179°; C6-C7-C8-C9 -162°; C8-C9-O10-C11 -165°; C9-O10-C11-F12 180° | 0.00
- 2: C1-O2-C3-C4 -1°; C6-C7-C8-C9 17°; C8-C9-O10-C11 -167°; C9-O10-C11-F12 -61° | 0.01
- 3: C1-O2-C3-C4 0°; C6-C7-C8-C9 -159°; C8-C9-O10-C11 -169°; C9-O10-C11-F12 -61° | 0.08
- 4: C1-O2-C3-C4 180°; C6-C7-C8-C9 -22°; C8-C9-O10-C11 168°; C9-O10-C11-F12 -60° | 0.13
- 5: C1-O2-C3-C4 -1°; C6-C7-C8-C9 -154°; C8-C9-O10-C11 3°; C9-O10-C11-F12 179° | 1.45